Bond lengths and angles (computed, isolated molecules, atoms numbered as in the SMILES, hydrogens last)

**NC(=O)N(O/C=C/n1ccnc1)c1nc(F)no1**

{"bond": "N1-C2", "length_angstrom": 1.344}
{"bond": "C2=O3", "length_angstrom": 1.205}
{"bond": "C2-N4", "length_angstrom": 1.430}
{"bond": "N4-O5", "length_angstrom": 1.385}
{"bond": "O5-C6", "length_angstrom": 1.394}
{"bond": "C6=C7", "length_angstrom": 1.329}
{"bond": "C7-N8", "length_angstrom": 1.393}
{"bond": "N8:C9", "length_angstrom": 1.381}
{"bond": "C9:C10", "length_angstrom": 1.364}
{"bond": "C10:N11", "length_angstrom": 1.380}
{"bond": "N11:C12", "length_angstrom": 1.305}
{"bond": "N4-C13", "length_angstrom": 1.354}
{"bond": "C13:N14", "length_angstrom": 1.307}
{"bond": "N14:C15", "length_angstrom": 1.356}
{"bond": "C15-F16", "length_angstrom": 1.300}
{"bond": "C15:N17", "length_angstrom": 1.296}
{"bond": "N17:O18", "length_angstrom": 1.421}
{"bond": "C12:N8", "length_angstrom": 1.370}
{"bond": "O18:C13", "length_angstrom": 1.330}

{"angle": "N1-C2-O3", "value_degrees": 126.8}
{"angle": "N1-C2-N4", "value_degrees": 114.4}
{"angle": "O3-C2-N4", "value_degrees": 118.9}
{"angle": "C2-N4-O5", "value_degrees": 115.8}
{"angle": "C2-N4-C13", "value_degrees": 129.2}
{"angle": "O5-N4-C13", "value_degrees": 114.7}
{"angle": "N4-O5-C6", "value_degrees": 110.4}
{"angle": "O5-C6-C7", "value_degrees": 117.1}
{"angle": "C6-C7-N8", "value_degrees": 124.5}
{"angle": "C7-N8-C9", "value_degrees": 128.9}
{"angle": "C7-N8-C12", "value_degrees": 124.7}
{"angle": "C9-N8-C12", "value_degrees": 106.3}
{"angle": "N8-C9-C10", "value_degrees": 105.5}
{"angle": "C9-C10-N11", "value_degrees": 110.8}

**NC(=O)N(O/C=C\n1ccnc1)c1nc(F)no1**

{"bond": "N1-C2", "length_angstrom": 1.343}
{"bond": "C2=O3", "length_angstrom": 1.203}
{"bond": "C2-N4", "length_angstrom": 1.435}
{"bond": "N4-O5", "length_angstrom": 1.383}
{"bond": "O5-C6", "length_angstrom": 1.388}
{"bond": "C6=C7", "length_angstrom": 1.331}
{"bond": "C7-N8", "length_angstrom": 1.392}
{"bond": "N8:C9", "length_angstrom": 1.385}
{"bond": "C9:C10", "length_angstrom": 1.363}
{"bond": "C10:N11", "length_angstrom": 1.381}
{"bond": "N11:C12", "length_angstrom": 1.304}
{"bond": "N4-C13", "length_angstrom": 1.357}
{"bond": "C13:N14", "length_angstrom": 1.306}
{"bond": "N14:C15", "length_angstrom": 1.357}
{"bond": "C15-F16", "length_angstrom": 1.300}
{"bond": "C15:N17", "length_angstrom": 1.296}
{"bond": "N17:O18", "length_angstrom": 1.420}
{"bond": "C12:N8", "length_angstrom": 1.373}
{"bond": "O18:C13", "length_angstrom": 1.329}

{"angle": "N1-C2-O3", "value_degrees": 126.9}
{"angle": "N1-C2-N4", "value_degrees": 114.3}
{"angle": "O3-C2-N4", "value_degrees": 118.8}
{"angle": "C2-N4-O5", "value_degrees": 115.1}
{"angle": "C2-N4-C13", "value_degrees": 128.5}
{"angle": "O5-N4-C13", "value_degrees": 114.0}
{"angle": "N4-O5-C6", "value_degrees": 110.7}
{"angle": "O5-C6-C7", "value_degrees": 121.7}
{"angle": "C6-C7-N8", "value_degrees": 128.7}
{"angle": "C7-N8-C9", "value_degrees": 130.6}
{"angle": "C7-N8-C12", "value_degrees": 123.3}
{"angle": "C9-N8-C12", "value_degrees": 106.2}
{"angle": "N8-C9-C10", "value_degrees": 105.4}
{"angle": "C9-C10-N11", "value_degrees": 111.0}

**O=C(CCl)[C@H]1CO1**

{"bond": "O1=C2", "length_angstrom": 1.208}
{"bond": "C2-C3", "length_angstrom": 1.517}
{"bond": "C3-Cl4", "length_angstrom": 1.786}
{"bond": "C2-C5", "length_angstrom": 1.495}
{"bond": "C5-C6", "length_angstrom": 1.469}
{"bond": "C6-O7", "length_angstrom": 1.423}
{"bond": "O7-C5", "length_angstrom": 1.430}

{"angle": "O1-C2-C3", "value_degrees": 121.2}
{"angle": "O1-C2-C5", "value_degrees": 120.4}
{"angle": "C3-C2-C5", "value_degrees": 118.4}
{"angle": "C2-C3-Cl4", "value_degrees": 108.8}
{"angle": "C2-C5-C6", "value_degrees": 121.5}
{"angle": "C2-C5-O7", "value_degrees": 116.1}
{"angle": "C6-C5-O7", "value_degrees": 58.8}
{"angle": "C5-C6-O7", "value_degrees": 59.3}
{"angle": "C6-O7-C5", "value_degrees": 62.0}

**O=C(CS)/N=C/Oc1ccccc1**

{"bond": "O1=C2", "length_angstrom": 1.209}
{"bond": "C2-C3", "length_angstrom": 1.507}
{"bond": "C3-S4", "length_angstrom": 1.813}
{"bond": "C2-N5", "length_angstrom": 1.411}
{"bond": "N5=C6", "length_angstrom": 1.268}
{"bond": "C6-O7", "length_angstrom": 1.333}
{"bond": "O7-C8", "length_angstrom": 1.400}
{"bond": "C8:C9", "length_angstrom": 1.384}
{"bond": "C9:C10", "length_angstrom": 1.390}
{"bond": "C10:C11", "length_angstrom": 1.392}
{"bond": "C11:C12", "length_angstrom": 1.390}
{"bond": "C12:C13", "length_angstrom": 1.391}
{"bond": "C13:C8", "length_angstrom": 1.383}

{"angle": "O1-C2-C3", "value_degrees": 123.0}
{"angle": "O1-C2-N5", "value_degrees": 124.2}
{"angle": "C3-C2-N5", "value_degrees": 112.7}
{"angle": "C2-C3-S4", "value_degrees": 112.1}
{"angle": "C2-N5-C6", "value_degrees": 114.9}
{"angle": "N5-C6-O7", "value_degrees": 123.6}
{"angle": "C6-O7-C8", "value_degrees": 117.0}
{"angle": "O7-C8-C9", "value_degrees": 119.5}
{"angle": "O7-C8-C13", "value_degrees": 118.2}
{"angle": "C9-C8-C13", "value_degrees": 122.2}
{"angle": "C8-C9-C10", "value_degrees": 118.6}
{"angle": "C9-C10-C11", "value_degrees": 120.3}
{"angle": "C10-C11-C12", "value_degrees": 120.0}
{"angle": "C11-C12-C13", "value_degrees": 120.2}

**C(=N/[C@]12CCCC[C@H]1OCC2)/N1CCc2ccncc2C1**

{"bond": "C1=N2", "length_angstrom": 1.271}
{"bond": "N2-C3", "length_angstrom": 1.451}
{"bond": "C3-C4", "length_angstrom": 1.541}
{"bond": "C4-C5", "length_angstrom": 1.519}
{"bond": "C5-C6", "length_angstrom": 1.523}
{"bond": "C6-C7", "length_angstrom": 1.522}
{"bond": "C7-C8", "length_angstrom": 1.514}
{"bond": "C8-O9", "length_angstrom": 1.418}
{"bond": "O9-C10", "length_angstrom": 1.426}
{"bond": "C10-C11", "length_angstrom": 1.541}
{"bond": "C1-N12", "length_angstrom": 1.400}
{"bond": "N12-C13", "length_angstrom": 1.458}
{"bond": "C13-C14", "length_angstrom": 1.519}
{"bond": "C14-C15", "length_angstrom": 1.504}
{"bond": "C15:C16", "length_angstrom": 1.393}
{"bond": "C16:C17", "length_angstrom": 1.386}
{"bond": "C17:N18", "length_angstrom": 1.338}
{"bond": "N18:C19", "length_angstrom": 1.331}
{"bond": "C19:C20", "length_angstrom": 1.395}
{"bond": "C20-C21", "length_angstrom": 1.506}
{"bond": "C8-C3", "length_angstrom": 1.545}
{"bond": "C21-N12", "length_angstrom": 1.454}
{"bond": "C11-C3", "length_angstrom": 1.548}
{"bond": "C20:C15", "length_angstrom": 1.392}

{"angle": "N2-C1-N12", "value_degrees": 133.2}
{"angle": "C1-N2-C3", "value_degrees": 129.4}
{"angle": "N2-C3-C4", "value_degrees": 106.1}
{"angle": "N2-C3-C8", "value_degrees": 112.3}
{"angle": "N2-C3-C11", "value_degrees": 119.7}
{"angle": "C4-C3-C8", "value_degrees": 108.9}
{"angle": "C4-C3-C11", "value_degrees": 107.1}
{"angle": "C8-C3-C11", "value_degrees": 102.3}
{"angle": "C3-C4-C5", "value_degrees": 113.6}
{"angle": "C4-C5-C6", "value_degrees": 109.6}
{"angle": "C5-C6-C7", "value_degrees": 109.9}
{"angle": "C6-C7-C8", "value_degrees": 113.3}
{"angle": "C7-C8-O9", "value_degrees": 110.7}
{"angle": "C7-C8-C3", "value_degrees": 116.0}